Computed vibrations (gas phase, harmonic)

CC(C)(C)CS(=O)(=O)NCS, C6H15NO2S2

Frequencies (harmonic, cm-1): 34, 49, 72, 124, 166, 197, 234, 262, 266, 290, 298, 312, 322, 344, 378, 384, 406, 456, 479, 488, 574, 600, 699, 734, 767, 805, 865, 902, 944, 956, 964, 972, 1049, 1056, 1061, 1097, 1157, 1188, 1231, 1256, 1290, 1316, 1329, 1334, 1380, 1404, 1408, 1430, 1445, 1446, 1479, 1484, 1492, 1496, 1512, 1516, 1528, 2708, 3025, 3032, 3036, 3045, 3086, 3100, 3101, 3105, 3107, 3112, 3126, 3145, 3149, 3559
Zero-point energy: 5.899 eV
Entropy at 298.15 K (vibrations below 60 cm^-1 counted as 60): 477.8 J/(mol K)
Rotational constants (GHz): 1.760, 0.448, 0.419

CC(C)CNS(=O)(=O)CC(=O)O, C6H13NO4S

Frequencies (harmonic, cm-1): 25, 37, 41, 91, 101, 151, 179, 210, 228, 255, 294, 317, 331, 393, 408, 425, 497, 510, 519, 580, 632, 672, 723, 807, 838, 880, 915, 916, 934, 954, 974, 996, 1106, 1121, 1167, 1180, 1201, 1208, 1221, 1268, 1286, 1331, 1377, 1394, 1404, 1410, 1413, 1427, 1458, 1475, 1492, 1504, 1509, 1513, 1524, 1803, 2990, 3028, 3031, 3049, 3091, 3102, 3106, 3113, 3115, 3119, 3166, 3550, 3760
Zero-point energy: 5.569 eV
Entropy at 298.15 K (vibrations below 60 cm^-1 counted as 60): 487.0 J/(mol K)
Rotational constants (GHz): 1.230, 0.505, 0.418

CC(C)CNS(=O)(=O)CC(C)C, C8H19NO2S

Frequencies (harmonic, cm-1): 27, 46, 56, 74, 114, 141, 212, 214, 230, 234, 252, 274, 286, 311, 316, 355, 394, 406, 419, 422, 439, 515, 588, 648, 776, 819, 840, 858, 880, 931, 937, 940, 965, 978, 981, 983, 1094, 1106, 1148, 1160, 1178, 1189, 1203, 1209, 1241, 1288, 1297, 1336, 1368, 1371, 1382, 1386, 1401, 1410, 1413, 1423, 1430, 1446, 1453, 1489, 1494, 1497, 1500, 1502, 1511, 1513, 1517, 1520, 3028, 3028, 3028, 3033, 3036, 3044, 3051, 3059, 3093, 3100, 3101, 3106, 3108, 3116, 3118, 3120, 3121, 3143, 3588
Zero-point energy: 7.461 eV
Entropy at 298.15 K (vibrations below 60 cm^-1 counted as 60): 508.5 J/(mol K)
Rotational constants (GHz): 1.237, 0.492, 0.409